Reaction enthalpies from bond strengths, calculated (isolated molecules, 298.15 K, bond dissociation enthalpies in kJ/mol, from a machine-learned potential, ±2 kJ/mol)

CCCN=C=N + water (O) → N=C=NCCO + methane (C): ΔH 39 kJ/mol
  broken: C-C in CCCN=C=N 380, O-H in water (O) 496
  formed: C-O in N=C=NCCO 399, C-H in methane (C) 438

CCc1cncc(S)c1 + chloromethane (CCl) → methane (C) + CCc1cc(S)cnc1Cl: ΔH -29 kJ/mol
  broken: H-C in CCc1cncc(S)c1 450, C-Cl in chloromethane (CCl) 350
  formed: H-C in methane (C) 438, C-Cl in CCc1cc(S)cnc1Cl 391